# Reaction thermochemistry, computed (isolated molecules, 298.15 K, from a machine-learned potential, ±0.03 eV)

{"reaction": "CC(=O)CO[SiH2]C(N)=O + CO ⇌ COC(C)(O)CO[SiH2]C(N)=O", "delta_h_ev": -0.528, "delta_g_ev": 0.076}
{"reaction": "CSCC=COC(C)=O + BrBr ⇌ CSCC(Br)C(Br)OC(C)=O", "delta_h_ev": -1.133, "delta_g_ev": -0.631}
{"reaction": "Cc1cccc(C#N)c1S(C)(=O)=O + ClCl ⇌ Cc1c(Cl)ccc(C#N)c1S(C)(=O)=O + Cl", "delta_h_ev": -1.153, "delta_g_ev": -1.142}
{"reaction": "Nc1n[nH]c(Oc2cnc(CCC=O)cc2O)n1 + [H][H] ⇌ Nc1n[nH]c(Oc2cnc(CCCO)cc2O)n1", "delta_h_ev": -0.668, "delta_g_ev": -0.280}
{"reaction": "CC(C)(C)CC(O)(C#N)CC(=O)O + CO ⇌ COC(=O)CC(O)(C#N)CC(C)(C)C + O", "delta_h_ev": -0.247, "delta_g_ev": -0.188}
{"reaction": "CC(C)C1CCC1c1ccc(C(F)(F)F)cc1 + C ⇌ Cc1ccc(C2CCC2C(C)C)cc1 + FC(F)F", "delta_h_ev": 0.260, "delta_g_ev": 0.143}
{"reaction": "FC1CC2CCC2C1 + ClCl ⇌ FC1CC2CCC2C1Cl + Cl", "delta_h_ev": -1.319, "delta_g_ev": -1.294}
{"reaction": "CC(=O)N(C(=O)CCO)C1(F)SCOC1(Cl)C=CC(F)F + O ⇌ CC(=O)O + O=C(CCO)NC1(F)SCOC1(Cl)C=CC(F)F", "delta_h_ev": -0.753, "delta_g_ev": -0.873}
{"reaction": "NC(=O)C1CCCCC1N + ClCl ⇌ NC(=O)C1CCC(Cl)CC1N + Cl", "delta_h_ev": -1.378, "delta_g_ev": -1.357}
{"reaction": "[N-]=[N+]=CC(=O)CCc1ccccc1 + C ⇌ CC=[N+]=[N-] + O=CCCc1ccccc1", "delta_h_ev": 0.814, "delta_g_ev": 0.650}
{"reaction": "CP(C)COC=CCC#N + Cl ⇌ CP(C)COC(Cl)CCC#N", "delta_h_ev": -0.773, "delta_g_ev": -0.301}
{"reaction": "O=C(OCCO)C(O)CO ⇌ C=C(O)C(=O)OCCO + O", "delta_h_ev": 0.200, "delta_g_ev": -0.281}